Relaxed molecules: calculated positions (pm); atoms in no particular order

atom x y z
H1 180.7 394.8 -204.7
O2 -349.1 58.3 86.0
H3 202.9 -346.1 -107.5
H4 -428.7 -116.3 28.0
H5 -210.2 -166.4 -79.6
H6 253.5 306.9 -67.5
C7 -84.6 -38.6 44.5
C8 174.3 -273.7 -33.5
C9 38.2 -122.8 48.7
H10 -93.3 10.7 141.2
O11 72.1 195.3 83.6
C12 -73.2 69.9 -62.7
H13 -168.2 122.6 -72.4
C14 231.0 -231.0 81.7
C15 -338.5 -55.3 46.9
H16 154.2 -73.8 224.8
H17 119.4 419.0 -38.7
O18 56.5 -209.1 -55.8
C19 30.1 173.5 -27.1
C20 -208.0 -125.5 21.8
C21 142.0 -132.1 135.4
H22 -49.0 26.9 -159.9
H23 -206.2 -212.7 87.9
O24 68.2 242.7 -135.7
H25 324.1 -265.1 123.3
C26 161.7 347.8 -109.0

Bonds of each atom but hydrogen, with their lengths:
O2: C15 120.6
C7: C9 149.0, H10 108.9, C12 153.0, C20 152.6
C8: H3 107.4, C14 135.3, O18 136.2
C9: C7 149.0, O18 136.8, C21 135.6
O11: C19 120.4
C12: C7 153.0, H13 109.1, C19 150.6, H22 109.0
C14: C8 135.3, C21 143.5, H25 107.5
C15: O2 120.6, H4 110.5, C20 150.3
O18: C8 136.2, C9 136.8
C19: O11 120.4, C12 150.6, O24 134.3
C20: H5 109.4, C7 152.6, C15 150.3, H23 109.4
C21: C9 135.6, C14 143.5, H16 107.4
O24: C19 134.3, C26 143.2
C26: H1 108.3, H6 108.7, H17 108.6, O24 143.2

Double bonds: O2=C15, O11=C19
Aromatic bonds: C8:C14, C8:O18, C9:O18, C9:C21, C14:C21

SMILES: COC(=O)C[C@@H](CC=O)c1ccco1

Atoms in the order of the SMILES: C26, O24, C19, O11, C12, C7, C20, C15, O2, C9, C21, C14, C8, O18

atom x y z
O1 63.5 70.6 -43.2
H2 -54.8 198.8 -228.8
H3 217.5 55.6 84.7
N4 -118.9 6.4 195.3
H5 10.8 -169.5 72.3
O6 13.7 -29.6 226.5
H7 -137.9 57.6 -300.0
C8 -100.1 102.1 -208.7
O9 -169.4 -41.3 96.8
H10 213.7 -72.4 -39.6
O11 22.3 -103.4 -179.4
O12 -165.7 81.1 276.1
H13 -181.9 117.0 -138.4
C14 81.0 -104.9 124.0
H15 152.6 -165.3 179.4
C16 154.0 -12.8 29.3
C17 -0.1 10.1 -146.2

Bonds of each atom but hydrogen, with their lengths:
O1: C16 142.8, C17 135.3
N4: O6 140.9, O9 120.5, O12 119.6
O6: N4 140.9, C14 143.9
C8: H2 108.7, H7 108.4, H13 108.9, C17 149.6
O9: N4 120.5
O11: C17 120.4
O12: N4 119.6
C14: H5 108.5, O6 143.9, H15 108.8, C16 150.9
C16: O1 142.8, H3 108.5, H10 108.9, C14 150.9
C17: O1 135.3, C8 149.6, O11 120.4

Double bonds: N4=O12, O11=C17

SMILES: CC(=O)OCCO[N+](=O)[O-]

Atoms in the order of the SMILES: C8, C17, O11, O1, C16, C14, O6, N4, O12, O9